Computed enthalpies of homolysis (gas phase, 298.15 K, some bonds left out, ±0.02 eV)

COCNC(=O)CF

bond	radicals formed	enthalpy of homolysis (eV)
N-H	COC[N]C(=O)CF + hydrogen atom, [H]	4.889
C-F	[CH2]C(=O)NCOC + fluorine atom, [F]	4.701
C-N	COC[NH] + O=[C]CF	4.361
C-N	[CH2]OC + [NH]C(=O)CF	4.348
C-H	[CH2]OCNC(=O)CF + hydrogen atom, [H]	4.206
C-H	COCNC(=O)[CH]F + hydrogen atom, [H]	4.132
C-H	CO[CH]NC(=O)CF + hydrogen atom, [H]	4.106
C-C	COCN[C]=O + [CH2]F	3.855
C-O	methyl radical, [CH3] + [O]CNC(=O)CF	3.674
C-O	methoxy radical, C[O] + [CH2]NC(=O)CF	3.578

CC(=O)CC(=O)CP(C)C

bond	radicals formed	enthalpy of homolysis (eV)
C-H	[CH2]P(C)CC(=O)CC(C)=O + hydrogen atom, [H]	4.244
C-H	[CH2]C(=O)CC(=O)CP(C)C + hydrogen atom, [H]	4.153
C-H	CC(=O)[CH]C(=O)CP(C)C + hydrogen atom, [H]	3.966
C-H	CC(=O)CC(=O)[CH]P(C)C + hydrogen atom, [H]	3.809
C-C	methyl radical, [CH3] + CP(C)CC(=O)C[C]=O	3.676
C-C	CC(=O)C[C]=O + [CH2]P(C)C	3.496
C-C	[CH2]C(C)=O + CP(C)C[C]=O	3.336
C-C	acetyl radical, C[C]=O + [CH2]C(=O)CP(C)C	3.335
C-P	C[P]CC(=O)CC(C)=O + methyl radical, [CH3]	3.213
C-P	[CH2]C(=O)CC(C)=O + C[P]C	2.963

C=C(C)CS(C)=O

bond	radicals formed	enthalpy of homolysis (eV)
C-H	[CH]=C(C)CS(C)=O + hydrogen atom, [H]	4.877
C-H	[CH2]S(=O)CC(=C)C + hydrogen atom, [H]	4.398
C-C	C=[C]CS(C)=O + methyl radical, [CH3]	4.325
C-C	C=[C]C + [CH2]S(C)=O	4.297
C-H	C=C(C)[CH]S(C)=O + hydrogen atom, [H]	3.875
C-H	[CH2]C(=C)CS(C)=O + hydrogen atom, [H]	3.846
C-S	C=C(C)C[S]=O + methyl radical, [CH3]	2.377
C-S	[CH2]C(=C)C + C[S]=O	1.804

CN(C=CC(F)F)CCF

bond	radicals formed	enthalpy of homolysis (eV)
C-H	CN(C=[C]C(F)F)CCF + hydrogen atom, [H]	4.958
C-F	[CH2]CN(C)C=CC(F)F + fluorine atom, [F]	4.878
C-C	[CH]=CN(C)CCF + F[CH]F	4.700
C-H	CN([C]=CC(F)F)CCF + hydrogen atom, [H]	4.633
C-F	CN(C=C[CH]F)CCF + fluorine atom, [F]	4.609
C-H	CN(C=CC(F)F)C[CH]F + hydrogen atom, [H]	4.333
C-N	C[N]CCF + [CH]=CC(F)F	4.272
C-H	CN(C=C[C](F)F)CCF + hydrogen atom, [H]	4.032
C-H	[CH2]N(C=CC(F)F)CCF + hydrogen atom, [H]	3.991
C-H	CN([CH]CF)C=CC(F)F + hydrogen atom, [H]	3.873
C-C	[CH2]N(C)C=CC(F)F + [CH2]F	3.572
C-N	C[N]C=CC(F)F + [CH2]CF	3.175
C-N	methyl radical, [CH3] + FCC[N]C=CC(F)F	3.120

CCc1ccnc(-c2ccccc2)n1

bond	radicals formed	enthalpy of homolysis (eV)
C-C	CCc1ccn[c]n1 + phenyl radical, [c]1ccccc1	5.084
C-H	CCc1[c]cnc(-c2ccccc2)n1 + hydrogen atom, [H]	4.963
C-H	CCc1ccnc(-c2[c]cccc2)n1 + hydrogen atom, [H]	4.932
C-H	CCc1ccnc(-c2cc[c]cc2)n1 + hydrogen atom, [H]	4.887
C-H	CCc1ccnc(-c2c[c]ccc2)n1 + hydrogen atom, [H]	4.882
C-H	CCc1c[c]nc(-c2ccccc2)n1 + hydrogen atom, [H]	4.597
C-H	[CH2]Cc1ccnc(-c2ccccc2)n1 + hydrogen atom, [H]	4.421
C-C	ethyl radical, [CH2]C + [c]1ccnc(-c2ccccc2)n1	4.280
C-H	C[CH]c1ccnc(-c2ccccc2)n1 + hydrogen atom, [H]	3.826
C-C	methyl radical, [CH3] + [CH2]c1ccnc(-c2ccccc2)n1	3.482

C=Cc1cccc(C(=O)c2ccnnc2[N+](=O)[O-])n1

bond	radicals formed	enthalpy of homolysis (eV)
C-H	C=Cc1cc[c]c(C(=O)c2ccnnc2[N+](=O)[O-])n1 + hydrogen atom, [H]	5.020
C-C	vinyl radical, [CH]=C + O=C(c1ccc[c]n1)c1ccnnc1[N+](=O)[O-]	4.990
C-H	C=Cc1cccc(C(=O)c2[c]cnnc2[N+](=O)[O-])n1 + hydrogen atom, [H]	4.945
C-H	C=Cc1[c]ccc(C(=O)c2ccnnc2[N+](=O)[O-])n1 + hydrogen atom, [H]	4.930
C-H	C=Cc1c[c]cc(C(=O)c2ccnnc2[N+](=O)[O-])n1 + hydrogen atom, [H]	4.884
C-H	[CH]=Cc1cccc(C(=O)c2ccnnc2[N+](=O)[O-])n1 + hydrogen atom, [H]	4.876
C-H	C=Cc1cccc(C(=O)c2c[c]nnc2[N+](=O)[O-])n1 + hydrogen atom, [H]	4.783
C-H	C=[C]c1cccc(C(=O)c2ccnnc2[N+](=O)[O-])n1 + hydrogen atom, [H]	4.630
C-C	C=Cc1cccc([C]=O)n1 + O=[N+]([O-])c1[c]ccnn1	4.361